Hydrogenation of the C=N bond with [H][H] by substituent (computed, gas phase, 298.15 K, ±0.02 eV)

substituent	molecule	product	reaction enthalpy (eV)
nitro	CN(C)COC(=N)C[N+](=O)[O-]	CN(C)COC(N)C[N+](=O)[O-]	-0.707
bromo	CN(C)COC(=N)CBr	CN(C)COC(N)CBr	-0.631
difluoromethyl	CN(C)COC(=N)CC(F)F	CN(C)COC(N)CC(F)F	-0.596
mercapto	CN(C)COC(=N)CS	CN(C)COC(N)CS	-0.592
2-furyl	CN(C)COC(=N)Cc1ccco1	CN(C)COC(N)Cc1ccco1	-0.590
H	CC(=N)OCN(C)C	CC(N)OCN(C)C	-0.572
fluoro	CN(C)COC(=N)CF	CN(C)COC(N)CF	-0.557
allyl	C=CCCC(=N)OCN(C)C	C=CCCC(N)OCN(C)C	-0.552
benzyl	CN(C)COC(=N)CCc1ccccc1	CN(C)COC(N)CCc1ccccc1	-0.531
dimethylamino	CN(C)COC(=N)CN(C)C	CN(C)COC(N)CN(C)C	-0.495
dimethylphosphino	CN(C)COC(=N)CP(C)C	CN(C)COC(N)CP(C)C	-0.464